Geometry (computed, gas phase, Å, at the energy minimum)

49
C15H30N2OS
H -2.4764 -1.1151 -1.1889
H -2.7832 0.5969 -1.0546
H 0.1080 0.4631 3.9936
C -0.7276 1.4394 2.2785
N -3.8057 -0.5816 0.3173
H 1.9617 0.3331 -3.1710
H 2.4204 -0.5349 0.4524
H 0.9798 -3.7712 -0.2918
H 3.3174 1.7793 -1.5203
H -0.0398 3.2015 -0.6444
C -0.5509 0.2187 3.1600
C -2.6205 -0.3114 -0.4693
C 1.9927 -0.4565 -0.5497
C 1.5387 -1.8444 -1.0020
H -1.2603 2.2214 2.8208
C 0.9067 0.6409 -0.5796
C -0.9591 -1.2676 1.2081
H 0.9933 -0.6431 1.9420
H -1.1354 -2.5319 -0.5297
H -3.8389 0.0589 1.1009
C 1.1327 1.6966 -1.6839
C 0.0145 -0.9255 2.3326
C -1.3032 -0.0731 0.3044
H -3.7901 -1.5197 0.6930
H 2.5682 3.2348 -2.1595
H -1.9007 -1.5026 1.7077
C -0.5723 -2.5251 0.4053
H 2.4618 2.8791 -0.4360
C 2.4498 2.4313 -1.4320
H 0.9148 1.1833 0.3650
H 0.1735 3.5087 -2.3673
C 0.0038 2.7256 -1.6275
H 1.5000 -2.7017 0.9810
O -0.3830 0.0783 -0.7868
H -0.4259 -3.9545 2.3217
S -1.2214 -4.0193 1.2465
H -0.9586 2.2618 -1.8360
H 1.2692 1.8099 -3.8350
H 2.8177 -0.1491 -1.1904
N -1.5271 1.1038 1.1069
H 0.2058 0.5248 -3.2501
H 0.1671 -1.8077 2.9588
H 0.8666 -1.7574 -1.8566
H -1.5185 -0.0747 3.5734
C 1.1441 1.0469 -3.0655
C 0.9050 -2.7433 0.0636
H 0.2638 1.8428 2.0345
H 2.4266 -2.3728 -1.3561
H -1.7053 1.9032 0.5161

Structure: CC(C)(C)[C@@H]1CCC[C@@H](S)[C@H]2CCCN[C@@]2(CN)O1